## Computed bond dissociation enthalpies (gas phase, 298.15 K, machine-learned potential, ±2 kJ/mol)

### OC1CC2CCCC1C2

bond: radicals formed | bond dissociation enthalpy (kJ/mol)
- C-H: O[C]1CC2CCCC1C2 + [H] | 393.7
- C-O: [OH] + [CH]1CC2CCCC1C2 | 394.3
- C-H: OC1CC2C[CH]CC1C2 + [H] | 407.2
- C-H: OC1[CH]C2CCCC1C2 + [H] | 412.7
- C-H: OC1CC2CC[CH]C1C2 + [H] | 413.0
- C-H: OC1CC2[CH]CCC1C2 + [H] | 415.4
- C-H: OC1CC2[CH]C1CCC2 + [H] | 424.0
- C-H: OC1CC2CCC[C]1C2 + [H] | 429.5
- C-H: OC1C[C]2CCCC1C2 + [H] | 430.2
- O-H: [O]C1CC2CCCC1C2 + [H] | 435.7

### OCC1CC2CCCC1C2

- C-C: [CH2]O + [CH]1CC2CCCC1C2 | 354.6
- C-O: [OH] + [CH2]C1CC2CCCC1C2 | 396.6
- C-H: O[CH]C1CC2CCCC1C2 + [H] | 397.6
- C-H: OC[C]1CC2CCCC1C2 + [H] | 403.0
- C-H: OCC1CC2C[CH]CC1C2 + [H] | 409.7
- C-H: OCC1[CH]C2CCCC1C2 + [H] | 410.6
- C-H: OCC1CC2[CH]CCC1C2 + [H] | 414.2
- C-H: OCC1CC2CC[CH]C1C2 + [H] | 414.4
- C-H: OCC1CC2[CH]C1CCC2 + [H] | 422.5
- C-H: OCC1C[C]2CCCC1C2 + [H] | 429.2
- C-H: OCC1CC2CCC[C]1C2 + [H] | 431.4
- O-H: [O]CC1CC2CCCC1C2 + [H] | 437.8

### OCCC1CC2CCCC1C2

- C-C: [CH2]O + [CH2]C1CC2CCCC1C2 | 361.1
- C-C: [CH2]CO + [CH]1CC2CCCC1C2 | 364.0
- C-O: [OH] + [CH2]CC1CC2CCCC1C2 | 391.9
- C-H: OCC[C]1CC2CCCC1C2 + [H] | 395.0
- C-H: O[CH]CC1CC2CCCC1C2 + [H] | 396.5
- C-H: OCCC1CC2C[CH]CC1C2 + [H] | 408.0
- C-H: OCCC1[CH]C2CCCC1C2 + [H] | 410.4
- C-H: OCCC1CC2[CH]CCC1C2 + [H] | 413.9
- C-H: OCCC1CC2CC[CH]C1C2 + [H] | 414.1
- C-H: OC[CH]C1CC2CCCC1C2 + [H] | 415.8
- C-H: OCCC1CC2[CH]C1CCC2 + [H] | 423.2
- C-H: OCCC1C[C]2CCCC1C2 + [H] | 428.1
- C-H: OCCC1CC2CCC[C]1C2 + [H] | 429.0
- O-H: [O]CCC1CC2CCCC1C2 + [H] | 442.3